**Bond lengths and angles (calculated, gas phase, atoms numbered as in the SMILES, hydrogens last)**

**NCc1nc2ccc(C3CC3)cc2[nH]1**

| bond | length (Å) |
| --- | --- |
| N1-C2 | 1.464 |
| C2-C3 | 1.492 |
| C3:N4 | 1.306 |
| N4:C5 | 1.389 |
| C5:C6 | 1.393 |
| C6:C7 | 1.386 |
| C7:C8 | 1.409 |
| C8-C9 | 1.486 |
| C9-C10 | 1.509 |
| C10-C11 | 1.498 |
| C8:C12 | 1.392 |
| C12:C13 | 1.390 |
| C13:N14 | 1.378 |
| N14:C3 | 1.368 |
| C13:C5 | 1.405 |
| C11-C9 | 1.507 |
| N1-H15 | 1.010 |
| N1-H16 | 1.011 |
| C2-H17 | 1.091 |
| C2-H18 | 1.091 |
| C6-H19 | 1.080 |
| C7-H20 | 1.082 |
| C9-H21 | 1.081 |
| C10-H22 | 1.079 |
| C10-H23 | 1.080 |
| C11-H24 | 1.079 |
| C11-H25 | 1.080 |
| C12-H26 | 1.082 |
| N14-H27 | 1.004 |

| angle | value (degrees) |
| --- | --- |
| N1-C2-C3 | 109.9 |
| C2-C3-N4 | 125.9 |
| C2-C3-N14 | 120.5 |
| N4-C3-N14 | 113.6 |
| C3-N4-C5 | 104.4 |
| N4-C5-C6 | 130.1 |
| N4-C5-C13 | 110.4 |
| C6-C5-C13 | 119.5 |
| C5-C6-C7 | 117.9 |
| C6-C7-C8 | 122.5 |
| C7-C8-C9 | 118.7 |
| C7-C8-C12 | 119.8 |
| C9-C8-C12 | 121.5 |
| C8-C9-C10 | 120.7 |

**[SiH3]/C=C\C1CCC1**

| bond | length (Å) |
| --- | --- |
| Si1-C2 | 1.861 |
| C2=C3 | 1.341 |
| C3-C4 | 1.485 |
| C4-C5 | 1.551 |
| C5-C6 | 1.543 |
| C6-C7 | 1.543 |
| C7-C4 | 1.551 |
| Si1-H8 | 1.478 |
| Si1-H9 | 1.478 |
| Si1-H10 | 1.476 |
| C2-H11 | 1.085 |
| C3-H12 | 1.089 |
| C4-H13 | 1.092 |
| C5-H14 | 1.087 |
| C5-H15 | 1.090 |
| C6-H16 | 1.089 |
| C6-H17 | 1.087 |
| C7-H18 | 1.090 |
| C7-H19 | 1.087 |

| angle | value (degrees) |
| --- | --- |
| Si1-C2-C3 | 124.5 |
| C2-C3-C4 | 125.7 |
| C3-C4-C5 | 118.6 |
| C3-C4-C7 | 118.6 |
| C5-C4-C7 | 87.3 |
| C4-C5-C6 | 88.4 |
| C5-C6-C7 | 87.9 |
| C6-C7-C4 | 88.4 |